Reaction enthalpies from bond strengths, computed (gas phase, 298.15 K, bond dissociation enthalpies in kJ/mol, machine-learned potential, ±2 kJ/mol)

C=C(C)C1C=C1CN + CCl (chloromethane) -> C (methane) + C=C(CCl)C1C=C1CN; broken H-C in C=C(C)C1C=C1CN 368.3, C-Cl in CCl (chloromethane) 349.7; formed H-C in C (methane) 438.0, C-Cl in C=C(CCl)C1C=C1CN 297.7; ΔH 718.0 - 735.7 = -17.7 kJ/mol

C=CC1C=C1 + BrBr (bromine) -> C=CBr + BrC1C=C1; broken C-C in C=CC1C=C1 431.4, Br-Br in BrBr (bromine) 192.5; formed C-Br in C=CBr 333.9, C-Br in BrC1C=C1 310.0; ΔH 623.9 - 643.9 = -20.0 kJ/mol